## Computed reaction enthalpies from bond strengths (gas phase, 298.15 K, bond dissociation enthalpies in kcal/mol, ±0.6 kcal/mol)

CC(=O)OOC(=O)CC(F)(F)F + Cl -> CC(=O)Cl + O=C(CC(F)(F)F)OO
Broken: C-O in CC(=O)OOC(=O)CC(F)(F)F 86.4, Cl-H in Cl 103.0
Formed: C-Cl in CC(=O)Cl 84.2, O-H in O=C(CC(F)(F)F)OO 96.7
ΔH = 189.4 - 180.9 = 8.5 kcal/mol